Enthalpies of homolysis, calculated (isolated molecules, 298.15 K, machine-learned potential, ±0.5 kcal/mol)

**CCC(CCC=O)C(=O)OC**

{"bond": "C-C", "radicals_formed": "[CH3] (methyl radical) + [CH2]C(CCC=O)C(=O)OC", "enthalpy_of_homolysis_kcal_per_mol": 89.8}
{"bond": "C-C", "radicals_formed": "[CH2]C (ethyl radical) + COC(=O)[CH]CCC=O", "enthalpy_of_homolysis_kcal_per_mol": 81.9}
{"bond": "C-C", "radicals_formed": "CC[CH]C(=O)OC + [CH2]CC=O", "enthalpy_of_homolysis_kcal_per_mol": 82.9}
{"bond": "C-C", "radicals_formed": "[CH2]C(CC)C(=O)OC + [CH2]C=O", "enthalpy_of_homolysis_kcal_per_mol": 83.5}
{"bond": "C-C", "radicals_formed": "[CH2]CC(CC)C(=O)OC + [CH]=O (formyl radical)", "enthalpy_of_homolysis_kcal_per_mol": 83.7}
{"bond": "C-C", "radicals_formed": "CC[CH]CCC=O + CO[C]=O", "enthalpy_of_homolysis_kcal_per_mol": 92.9}
{"bond": "C-O", "radicals_formed": "CCC([C]=O)CCC=O + C[O] (methoxy radical)", "enthalpy_of_homolysis_kcal_per_mol": 100.4}
{"bond": "C-O", "radicals_formed": "CCC(CCC=O)C([O])=O + [CH3] (methyl radical)", "enthalpy_of_homolysis_kcal_per_mol": 87.5}
{"bond": "C-H", "radicals_formed": "[CH2]CC(CCC=O)C(=O)OC + [H] (hydrogen atom)", "enthalpy_of_homolysis_kcal_per_mol": 101.0}
{"bond": "C-H", "radicals_formed": "C[CH]C(CCC=O)C(=O)OC + [H] (hydrogen atom)", "enthalpy_of_homolysis_kcal_per_mol": 98.9}
{"bond": "C-H", "radicals_formed": "CC[C](CCC=O)C(=O)OC + [H] (hydrogen atom)", "enthalpy_of_homolysis_kcal_per_mol": 91.3}
{"bond": "C-H", "radicals_formed": "CCC([CH]CC=O)C(=O)OC + [H] (hydrogen atom)", "enthalpy_of_homolysis_kcal_per_mol": 99.3}
{"bond": "C-H", "radicals_formed": "CCC(C[CH]C=O)C(=O)OC + [H] (hydrogen atom)", "enthalpy_of_homolysis_kcal_per_mol": 90.3}
{"bond": "C-H", "radicals_formed": "CCC(CC[C]=O)C(=O)OC + [H] (hydrogen atom)", "enthalpy_of_homolysis_kcal_per_mol": 89.4}
{"bond": "C-H", "radicals_formed": "[CH2]OC(=O)C(CC)CCC=O + [H] (hydrogen atom)", "enthalpy_of_homolysis_kcal_per_mol": 99.3}

**O=C(O)CC[SiH2][SiH3]**

{"bond": "C-O", "radicals_formed": "O=[C]CC[SiH2][SiH3] + [OH] (hydroxyl radical)", "enthalpy_of_homolysis_kcal_per_mol": 109.7}
{"bond": "C-C", "radicals_formed": "O=[C]O + [CH2]C[SiH2][SiH3]", "enthalpy_of_homolysis_kcal_per_mol": 91.1}
{"bond": "C-C", "radicals_formed": "[CH2]C(=O)O + [CH2][SiH2][SiH3]", "enthalpy_of_homolysis_kcal_per_mol": 83.0}
{"bond": "C-Si", "radicals_formed": "[CH2]CC(=O)O + [SiH2][SiH3]", "enthalpy_of_homolysis_kcal_per_mol": 83.3}
{"bond": "Si-Si", "radicals_formed": "O=C(O)CC[SiH2] + [SiH3]", "enthalpy_of_homolysis_kcal_per_mol": 78.4}
{"bond": "O-H", "radicals_formed": "[O]C(=O)CC[SiH2][SiH3] + [H] (hydrogen atom)", "enthalpy_of_homolysis_kcal_per_mol": 110.2}
{"bond": "C-H", "radicals_formed": "O=C(O)[CH]C[SiH2][SiH3] + [H] (hydrogen atom)", "enthalpy_of_homolysis_kcal_per_mol": 90.1}
{"bond": "C-H", "radicals_formed": "O=C(O)C[CH][SiH2][SiH3] + [H] (hydrogen atom)", "enthalpy_of_homolysis_kcal_per_mol": 97.9}
{"bond": "Si-H", "radicals_formed": "O=C(O)CC[SiH][SiH3] + [H] (hydrogen atom)", "enthalpy_of_homolysis_kcal_per_mol": 89.5}
{"bond": "Si-H", "radicals_formed": "O=C(O)CC[SiH2][SiH2] + [H] (hydrogen atom)", "enthalpy_of_homolysis_kcal_per_mol": 88.9}